Distorted molecules, calculated positions (Å) and forces (kJ/mol/Å, ±0.9). Atoms in the order of the SMILES, hydrogens last

**N/C=C/C(=O)CCO**

Energy above the relaxed shape: 706.9 kJ/mol

atom x y z Fx Fy Fz
N1 -1.830 -2.288 1.859 -646.9 -1615.6 1093.6
C2 -1.426 -1.448 1.228 175.1 1793.1 -1156.8
C3 -0.244 -0.939 0.735 -55.0 -600.8 258.4
C4 -0.126 0.177 0.008 338.7 220.3 26.7
O5 -1.016 0.953 -0.234 -119.3 163.6 -123.8
C6 1.425 0.394 -0.291 -1467.7 271.5 -1771.7
C7 1.436 2.019 -1.161 421.9 -505.5 -89.5
O8 0.693 1.970 -2.335 -461.7 41.2 191.8
H9 -2.842 -2.359 2.149 198.9 -17.1 -48.3
H10 -1.233 -3.131 2.064 -88.4 103.8 19.8
H11 -2.505 -0.676 0.915 347.5 -147.5 60.9
H12 0.606 -1.634 0.836 -11.8 58.4 4.3
H13 1.422 -0.357 -1.232 113.5 145.6 213.9
H14 1.996 0.372 0.326 1151.7 -102.8 1262.5
H15 1.227 2.700 -0.389 -40.9 125.7 43.8
H16 2.597 1.975 -1.573 -273.0 79.8 135.1
H17 -0.375 1.955 -1.986 417.2 -13.6 -120.5

**C=C[C@@H](N/C=C/c1ccncc1)c1ccncc1**

Energy above the relaxed shape: 627.8 kJ/mol

atom x y z Fx Fy Fz
C1 2.803 3.238 -0.930 -818.5 321.7 113.5
C2 1.363 3.013 -0.683 576.1 657.4 -55.3
C3 0.832 1.753 -0.401 -1076.4 492.3 -318.2
N4 1.552 0.757 -0.266 829.6 -600.2 162.9
C5 1.312 -0.540 -0.352 -387.7 -301.5 -30.6
C6 0.020 -1.077 -0.648 469.9 -15.7 100.0
C7 -0.122 -2.529 -0.661 -582.7 129.8 -161.3
C8 -1.528 -2.996 -0.904 -6.4 456.6 85.0
C9 -1.822 -4.304 -0.871 -605.9 -218.4 -372.1
N10 -0.963 -5.338 -1.015 -241.8 123.5 119.4
C11 0.173 -4.818 -0.783 573.1 -416.0 -22.3
C12 0.704 -3.581 -0.671 117.7 226.7 103.1
C13 -0.293 1.909 0.615 58.4 -132.0 333.7
C14 -1.423 2.636 0.381 -7.2 -181.2 268.5
C15 -2.402 2.632 1.388 -120.8 163.3 -119.9
N16 -2.229 2.129 2.554 -93.9 -33.4 243.4
C17 -1.101 1.520 2.889 -1.7 -140.1 172.8
C18 -0.135 1.285 1.961 -767.3 565.9 -488.7
H19 3.073 4.288 -1.075 44.1 -78.6 -2.6
H20 3.328 2.412 -1.000 312.1 -322.8 -49.5
H21 0.696 4.031 -0.555 152.7 -296.4 -43.3
H22 0.133 1.619 -1.390 104.5 -10.2 127.5
H23 2.468 0.924 0.084 64.0 31.5 16.6
H24 2.128 -1.205 -0.022 -45.8 49.5 -46.8
H25 -0.790 -0.408 -0.795 -69.2 11.9 -15.9
H26 -2.387 -2.124 -1.063 216.2 -254.2 59.1
H27 -2.988 -4.648 -1.264 298.2 117.8 160.3
H28 0.938 -5.599 -0.775 29.6 9.6 0.7
H29 1.719 -3.290 -0.499 81.3 -110.9 -9.2
H30 -1.629 2.975 -0.539 -65.4 148.4 -304.3
H31 -3.399 3.145 1.285 112.3 -51.4 -40.5
H32 -1.029 1.078 3.982 -9.8 102.8 -225.4
H33 0.654 0.914 2.212 860.6 -446.1 239.5

**CN(/C=C\[C@@H]1CO1)Cc1ccc(Cl)cc1**

Energy above the relaxed shape: 60.6 kJ/mol

atom x y z Fx Fy Fz
C1 1.772 0.243 2.408 -186.1 -109.7 -200.7
N2 0.750 0.826 1.503 -129.6 -238.6 143.9
C3 0.956 1.951 0.815 99.5 71.3 3.0
C4 0.316 2.507 -0.226 -50.5 44.3 -28.9
C5 -0.872 1.965 -0.930 9.3 -10.8 -104.2
C6 -1.722 2.862 -1.766 30.4 -264.8 173.1
O7 -2.185 2.323 -0.502 -10.0 36.6 18.6
C8 -0.456 -0.004 1.303 163.1 -20.9 -87.8
C9 -0.256 -1.161 0.304 0.7 143.2 78.7
C10 0.812 -1.158 -0.577 135.8 194.8 34.2
C11 0.996 -2.164 -1.486 84.8 -5.9 -128.8
C12 0.051 -3.148 -1.513 19.9 -157.5 -64.5
Cl13 0.291 -4.507 -2.625 -22.7 54.4 37.3
C14 -1.003 -3.188 -0.624 -112.8 -220.8 -93.8
C15 -1.176 -2.192 0.284 120.8 43.6 -60.5
H16 2.257 -0.586 1.887 14.2 -2.1 12.9
H17 1.333 -0.149 3.309 -31.0 8.4 32.3
H18 2.461 0.976 2.605 166.7 161.8 65.2
H19 1.822 2.461 1.215 10.0 31.7 -17.4
H20 0.667 3.498 -0.515 -11.2 -29.8 4.5
H21 -0.815 0.915 -1.256 -1.9 49.5 15.3
H22 -1.517 3.863 -1.742 42.1 234.9 -1.0
H23 -2.266 2.469 -2.571 -41.7 -36.7 -111.1
H24 -1.261 0.633 1.025 -60.0 51.0 -49.6
H25 -0.760 -0.447 2.219 1.9 -28.9 107.1
H26 1.563 -0.308 -0.574 -110.4 -103.1 16.5
H27 1.823 -2.169 -2.224 -60.5 3.5 72.3
H28 -1.700 -4.061 -0.689 65.4 94.4 14.8
H29 -1.968 -2.235 0.948 -136.2 6.1 118.7

**Cc1ccc(C/N=C\C#N)cc1**

Energy above the relaxed shape: 744.6 kJ/mol

atom x y z Fx Fy Fz
C1 -1.753 -0.907 3.101 357.5 -479.1 -190.1
C2 -1.109 -0.482 1.695 -249.0 -379.8 150.0
C3 0.158 0.189 1.663 -654.4 -492.7 1233.2
C4 0.355 0.694 0.604 910.7 855.2 -1145.1
C5 -0.216 0.454 -0.658 202.2 191.9 -95.9
C6 0.280 0.943 -2.008 566.4 -33.0 247.0
N7 1.224 -0.151 -2.567 -1392.2 122.2 25.5
C8 2.344 -0.284 -2.718 744.5 727.4 442.0
C9 3.286 0.766 -2.004 -1220.5 -1773.8 -1269.6
N10 3.808 1.489 -1.505 1206.1 1676.0 1164.5
C11 -1.263 -0.307 -0.687 -588.1 -526.2 -147.4
C12 -1.786 -0.952 0.542 -24.4 181.0 -17.2
H13 -2.663 -0.528 3.211 -338.4 217.4 73.1
H14 -1.060 -0.787 3.943 -40.1 29.8 -23.5
H15 -2.061 -2.144 3.129 118.1 306.3 -34.0
H16 0.320 0.507 2.715 137.1 -7.5 -112.1
H17 1.412 1.413 0.608 -282.6 -154.5 -50.8
H18 -0.499 1.173 -2.645 -125.4 -1.2 -152.3
H19 1.003 1.813 -1.881 -119.2 -44.4 -2.5
H20 2.712 -1.031 -3.128 391.3 -647.8 -363.8
H21 -1.797 -0.633 -1.761 143.9 101.4 284.6
H22 -2.826 -1.533 0.591 256.5 131.4 -15.6

**ClCCSCc1ccncc1**

Energy above the relaxed shape: 34.9 kJ/mol

atom x y z Fx Fy Fz
Cl1 -1.260 -2.377 -2.855 0.4 -0.3 0.2
C2 -1.557 -0.716 -2.261 -1.0 3.0 -2.1
C3 -1.827 -0.733 -0.774 -2.0 2.1 0.6
S4 -2.125 0.925 -0.126 -1.0 -6.7 -3.7
C5 -0.445 1.616 -0.178 63.1 -531.6 -238.0
C6 0.545 0.797 0.594 0.6 -9.1 -5.9
C7 0.471 0.686 1.981 -0.8 1.7 -2.9
C8 1.397 -0.104 2.644 4.0 -1.1 2.5
N9 2.370 -0.790 2.031 -2.5 1.7 2.7
C10 2.430 -0.683 0.705 1.6 -0.8 -1.7
C11 1.553 0.090 -0.050 0.0 -0.1 -0.4
H12 -0.671 -0.137 -2.506 -1.0 -1.0 0.8
H13 -2.406 -0.322 -2.812 1.5 -1.0 0.8
H14 -2.732 -1.298 -0.561 -1.2 -1.2 -0.1
H15 -1.005 -1.198 -0.233 1.5 -0.5 0.9
H16 -0.119 1.743 -1.209 0.5 -9.2 -3.0
H17 -0.542 2.489 0.209 -62.9 555.1 248.5
H18 -0.305 1.198 2.534 -0.7 0.0 0.8
H19 1.362 -0.196 3.722 -0.4 -0.4 -1.3
H20 3.217 -1.244 0.216 0.5 -0.1 0.1
H21 1.662 0.136 -1.127 -0.4 -0.3 1.2

**CC(=O)O/C(=C/c1ccc(N)cc1)C1CC1**

Energy above the relaxed shape: 965.5 kJ/mol

atom x y z Fx Fy Fz
C1 -1.323 3.430 3.464 -86.4 -600.8 472.0
C2 -1.329 1.915 2.910 676.4 961.7 -503.9
O3 -2.027 1.063 2.921 -661.7 -777.8 242.9
O4 -0.440 2.050 1.786 173.1 -62.4 -9.3
C5 -0.265 0.936 0.708 -945.3 667.3 422.8
C6 0.850 0.430 0.615 64.4 414.8 402.0
C7 0.984 -0.619 -0.056 556.6 -1147.5 -698.1
C8 0.044 -1.727 -0.512 1575.1 61.6 -431.4
C9 0.576 -2.823 -1.382 25.7 612.6 369.4
C10 1.887 -2.892 -1.837 -111.6 538.9 504.8
N11 2.175 -3.945 -2.471 863.7 -241.6 -414.7
C12 2.859 -1.853 -1.352 -325.7 39.8 186.4
C13 2.498 -0.756 -0.323 -599.9 -847.4 -510.8
C14 -1.620 0.816 0.154 84.6 99.2 -310.8
C15 -1.606 0.846 -1.426 86.8 -357.0 9.5
C16 -2.072 2.102 -0.805 -428.0 -301.3 177.7
H17 -1.876 4.049 2.895 -118.4 190.6 -217.3
H18 -0.331 3.650 3.775 50.2 67.9 -14.3
H19 -1.967 3.174 4.411 113.0 121.5 -115.1
H20 1.545 0.762 1.270 228.6 109.9 152.6
H21 -0.801 -1.712 -0.247 -1148.5 17.0 341.9
H22 -0.180 -3.376 -1.712 -243.5 -285.1 -141.4
H23 3.234 -4.135 -2.672 -252.8 93.4 48.1
H24 1.785 -4.778 -2.651 -289.3 -258.4 -9.0
H25 3.826 -1.900 -1.784 90.8 3.2 -10.7
H26 3.188 -0.080 -0.439 323.9 420.0 71.6
H27 -2.296 0.260 0.799 -32.4 28.2 -72.1
H28 -0.540 0.792 -1.806 -136.6 30.8 34.0
H29 -2.183 -0.089 -1.879 52.9 271.7 55.5
H30 -3.315 2.240 -0.771 366.4 5.6 -9.4
H31 -1.400 2.889 -0.659 47.9 123.2 -23.2